Computed reaction enthalpies from bond strengths (gas phase, 298.15 K, bond dissociation enthalpies in kcal/mol, ±0.5 kcal/mol):

COCNC(=O)OCC(C)C + bromine, BrBr → COCNC(=O)OCC(C)Br + bromomethane, CBr
Broken: C-C in COCNC(=O)OCC(C)C 89.2, Br-Br in bromine, BrBr 46.0
Formed: C-Br in COCNC(=O)OCC(C)Br 69.6, C-Br in bromomethane, CBr 70.2
ΔH = 135.2 - 139.8 = -4.6 kcal/mol

COCNC(=O)OCC(N)=O + hydrogen chloride, Cl → NCl + COCNC(=O)OCC=O
Broken: N-C in COCNC(=O)OCC(N)=O 99.4, Cl-H in hydrogen chloride, Cl 103.0
Formed: N-Cl in NCl 61.3, C-H in COCNC(=O)OCC=O 89.8
ΔH = 202.4 - 151.1 = 51.3 kcal/mol

COCNC(=O)OCCl + chloromethane, CCl → methane, C + COC(Cl)NC(=O)OCCl
Broken: H-C in COCNC(=O)OCCl 97.3, C-Cl in chloromethane, CCl 83.6
Formed: H-C in methane, C 104.7, C-Cl in COC(Cl)NC(=O)OCCl 80.6
ΔH = 180.9 - 185.3 = -4.4 kcal/mol